Calculated positions (Å), relaxed positions (Å), forces (eV/Å, ±0.009) and work on the way back, half of force times distance (eV), distorted molecules. Atoms in the order of the SMILES, hydrogens last

**NC(=O)[C@H]1N[C@H]1F**

Positions:
N1 -0.406 0.134 1.753
C2 -1.100 -0.078 0.616
O3 -2.244 -0.486 0.566
C4 -0.359 0.235 -0.652
N5 1.021 0.757 -0.521
C6 0.821 -0.551 -1.053
F7 1.346 -1.762 -0.106
H8 -0.816 -0.152 2.622
H9 0.555 0.418 1.701
H10 -1.000 0.605 -1.440
H11 1.255 1.435 -1.234
H12 1.017 -0.759 -2.096

Relaxed positions:
N1 -0.406 0.134 1.753
C2 -1.100 -0.078 0.616
O3 -2.244 -0.486 0.566
C4 -0.359 0.235 -0.652
N5 1.021 0.757 -0.521
C6 0.821 -0.551 -1.053
F7 1.259 -1.560 -0.263
H8 -0.816 -0.152 2.622
H9 0.555 0.418 1.701
H10 -1.000 0.605 -1.440
H11 1.255 1.435 -1.234
H12 1.017 -0.759 -2.096

Forces:
N1 -0.042 0.072 -0.152
C2 -0.096 -0.062 0.305
O3 0.096 0.055 -0.080
C4 0.223 -0.365 0.264
N5 -0.139 -0.769 -0.083
C6 0.936 -1.654 2.101
F7 -1.462 3.461 -2.668
H8 0.012 -0.018 0.005
H9 0.012 -0.058 0.033
H10 -0.008 -0.083 -0.052
H11 0.192 -0.056 0.003
H12 0.277 -0.523 0.328

Work:
N1 0.000
C2 0.000
O3 0.000
C4 0.000
N5 0.000
C6 0.000
F7 0.623
H8 0.000
H9 0.000
H10 0.000
H11 0.000
H12 0.000

Sum of the work: 0.623 eV. Energy above the relaxed shape: 0.819 eV

**O=C(O)C/C=C/C=C\C=C\c1ccncc1**

Positions:
O1 2.066 5.360 -1.351
C2 1.189 4.887 -2.022
O3 1.085 5.101 -3.349
C4 0.062 4.020 -1.519
C5 0.321 3.488 -0.148
C6 0.253 2.334 0.333
C7 0.447 1.700 1.518
C8 0.348 0.417 1.929
C9 -0.038 -0.710 1.113
C10 -0.094 -1.966 1.597
C11 -0.466 -3.162 0.844
C12 -0.911 -3.142 -0.481
C13 -1.234 -4.336 -1.107
N14 -1.151 -5.538 -0.524
C15 -0.730 -5.554 0.741
C16 -0.383 -4.414 1.456
H17 1.818 5.682 -3.587
H18 -0.117 3.221 -2.236
H19 -0.830 4.654 -1.529
H20 0.636 4.203 0.601
H21 -0.108 1.489 -0.585
H22 0.752 2.445 2.245
H23 0.577 0.197 2.966
H24 -0.284 -0.528 0.075
H25 0.167 -2.128 2.637
H26 -1.014 -2.215 -1.025
H27 -1.582 -4.330 -2.132
H28 -0.665 -6.528 1.210
H29 -0.050 -4.500 2.482

Relaxed positions:
O1 2.066 5.360 -1.351
C2 1.189 4.887 -2.022
O3 1.085 5.101 -3.349
C4 0.062 4.020 -1.519
C5 0.321 3.488 -0.148
C6 0.193 2.194 0.180
C7 0.447 1.700 1.518
C8 0.348 0.417 1.929
C9 -0.038 -0.710 1.113
C10 -0.094 -1.966 1.597
C11 -0.466 -3.162 0.844
C12 -0.911 -3.142 -0.481
C13 -1.234 -4.336 -1.107
N14 -1.151 -5.538 -0.524
C15 -0.730 -5.554 0.741
C16 -0.383 -4.414 1.456
H17 1.818 5.682 -3.587
H18 -0.117 3.221 -2.236
H19 -0.830 4.654 -1.529
H20 0.636 4.203 0.601
H21 -0.108 1.489 -0.585
H22 0.752 2.445 2.245
H23 0.577 0.197 2.966
H24 -0.284 -0.528 0.075
H25 0.167 -2.128 2.637
H26 -1.014 -2.215 -1.025
H27 -1.582 -4.330 -2.132
H28 -0.665 -6.528 1.210
H29 -0.050 -4.500 2.482

Forces:
O1 -0.004 -0.002 -0.040
C2 0.068 -0.010 0.090
O3 -0.015 0.001 0.017
C4 -0.036 -0.335 0.082
C5 0.881 5.960 -0.293
C6 -2.877 -8.500 -6.076
C7 0.988 0.381 3.706
C8 -0.120 -0.145 -0.382
C9 -0.014 0.004 -0.030
C10 0.021 0.043 0.038
C11 -0.007 -0.040 0.012
C12 0.010 0.009 0.014
C13 -0.016 -0.001 -0.018
N14 -0.004 0.006 -0.020
C15 0.017 0.026 0.046
C16 -0.015 -0.010 -0.034
H17 -0.018 -0.011 0.006
H18 -0.010 -0.069 -0.005
H19 0.007 -0.038 0.050
H20 0.082 0.796 -0.168
H21 0.903 2.077 2.336
H22 0.142 -0.249 0.732
H23 0.000 0.078 -0.059
H24 0.010 0.034 -0.004
H25 -0.002 -0.010 -0.003
H26 0.000 0.008 -0.010
H27 0.008 -0.005 0.010
H28 -0.003 0.000 -0.004
H29 0.005 0.000 0.006

Work:
O1 0.000
C2 0.000
O3 0.000
C4 0.000
C5 0.000
C6 1.146
C7 0.000
C8 0.000
C9 0.000
C10 0.000
C11 0.000
C12 0.000
C13 0.000
N14 0.000
C15 0.000
C16 0.000
H17 0.000
H18 0.000
H19 0.000
H20 0.000
H21 0.000
H22 0.000
H23 0.000
H24 0.000
H25 0.000
H26 0.000
H27 0.000
H28 0.000
H29 0.000

Sum of the work: 1.146 eV. Energy above the relaxed shape: 1.285 eV

**COc1ccc([C@H](C[C@H]2CO2)OC(C)=O)cc1**

Positions:
C1 1.778 1.419 -4.875
O2 1.558 2.004 -3.626
C3 1.082 1.304 -2.721
C4 0.613 -0.048 -2.664
C5 0.164 -0.584 -1.575
C6 0.055 0.079 -0.281
C7 -0.672 -0.458 0.997
C8 -1.850 0.096 1.330
C9 -2.517 -0.633 2.410
C10 -3.982 -0.818 2.460
O11 -3.196 -1.722 2.081
O12 0.292 -0.508 2.059
C13 1.294 -1.411 1.892
C14 2.343 -1.152 3.058
O15 1.447 -2.301 1.102
C16 0.451 1.541 -0.389
C17 0.919 2.012 -1.515
H18 0.880 1.082 -5.397
H19 2.495 0.536 -4.684
H20 2.186 2.162 -5.760
H21 0.867 -0.680 -3.534
H22 -0.138 -1.608 -1.509
H23 -0.794 -1.663 0.584
H24 -1.601 1.250 1.581
H25 -2.504 0.209 0.565
H26 -1.819 -0.701 3.302
H27 -4.448 -0.927 3.499
H28 -4.714 -0.174 1.856
H29 2.795 -0.292 2.998
H30 3.100 -2.033 3.033
H31 1.771 -1.074 3.868
H32 0.343 2.033 0.656
H33 1.271 3.122 -1.323

Relaxed positions:
C1 1.803 1.332 -4.884
O2 1.638 2.039 -3.670
C3 1.105 1.351 -2.625
C4 0.712 0.018 -2.679
C5 0.180 -0.584 -1.540
C6 0.023 0.120 -0.356
C7 -0.578 -0.539 0.853
C8 -1.836 0.156 1.347
C9 -2.476 -0.581 2.484
C10 -3.928 -0.680 2.601
O11 -3.159 -1.787 2.123
O12 0.352 -0.502 1.964
C13 1.342 -1.416 1.922
C14 2.287 -1.229 3.072
O15 1.442 -2.256 1.067
C16 0.429 1.458 -0.318
C17 0.966 2.069 -1.435
H18 0.843 0.987 -5.271
H19 2.469 0.478 -4.757
H20 2.243 2.036 -5.581
H21 0.820 -0.562 -3.582
H22 -0.101 -1.628 -1.575
H23 -0.796 -1.582 0.628
H24 -1.593 1.175 1.654
H25 -2.539 0.215 0.516
H26 -1.886 -0.673 3.389
H27 -4.382 -0.827 3.572
H28 -4.547 -0.201 1.853
H29 2.826 -0.292 2.941
H30 2.990 -2.054 3.097
H31 1.736 -1.168 4.007
H32 0.335 2.023 0.600
H33 1.284 3.101 -1.414

Forces:
C1 2.019 -0.481 -2.734
O2 2.136 3.333 -5.350
C3 -3.240 -3.017 6.028
C4 3.459 2.680 -5.854
C5 -2.333 -1.586 7.619
C6 -0.061 3.339 -2.340
C7 6.985 -6.972 -6.192
C8 -2.584 5.760 3.536
C9 1.881 2.981 3.184
C10 -5.172 6.659 4.629
O11 2.238 -8.402 -4.099
O12 -0.251 -0.285 -0.389
C13 2.497 0.401 2.141
C14 -0.513 -6.337 -3.977
O15 -1.077 0.630 -0.290
C16 -2.675 -5.475 5.822
C17 2.051 4.617 -0.778
H18 -0.338 -0.376 0.722
H19 -0.971 1.308 -0.877
H20 -0.416 -1.383 3.014
H21 -0.646 0.301 0.437
H22 -0.011 -0.606 -0.476
H23 -0.090 2.872 1.546
H24 -0.825 -2.262 0.143
H25 -1.706 0.000 -2.762
H26 -1.450 -0.152 -0.633
H27 0.628 -0.062 -1.238
H28 1.358 -1.325 -0.109
H29 2.616 4.688 -0.983
H30 -1.494 1.631 0.339
H31 -2.010 -0.342 3.723
H32 0.498 -0.045 -2.290
H33 -0.500 -2.089 -1.505

Work:
C1 0.058
O2 0.261
C3 0.181
C4 0.304
C5 0.115
C6 0.157
C7 1.056
C8 0.185
C9 0.234
C10 0.646
O11 0.228
O12 0.010
C13 0.091
C14 0.230
O15 0.022
C16 0.463
C17 0.149
H18 0.070
H19 0.007
H20 0.345
H21 0.022
H22 0.022
H23 0.150
H24 0.087
H25 0.098
H26 0.019
H27 -0.028
H28 0.131
H29 0.069
H30 0.076
H31 0.310
H32 0.062
H33 0.087

Sum of the work: 5.919 eV. Energy above the relaxed shape: 5.800 eV

**C=C/C=C(/C(N)=O)C(=O)NC(C)=O**

Positions:
C1 3.116 0.314 1.846
C2 2.121 0.195 1.006
C3 1.057 1.277 0.857
C4 -0.018 1.129 0.164
C5 -0.818 2.522 0.001
N6 -1.917 2.534 -0.943
O7 -0.524 3.566 0.821
C8 -0.623 -0.106 -0.548
O9 -0.845 0.198 -1.635
N10 -0.417 -1.077 0.176
C11 -0.867 -2.304 -0.136
C12 -1.269 -2.720 -1.618
O13 -0.823 -3.399 0.685
H14 3.935 -0.447 1.998
H15 3.235 1.285 2.292
H16 1.947 -0.779 0.540
H17 1.299 2.327 1.321
H18 -2.041 3.588 -1.030
H19 -1.622 1.882 -1.635
H20 -0.408 -1.060 1.131
H21 -2.247 -2.092 -1.840
H22 -0.631 -2.390 -2.385
H23 -1.505 -3.804 -1.642

Relaxed positions:
C1 3.130 0.295 1.880
C2 2.067 0.147 1.078
C3 1.107 1.219 0.898
C4 -0.032 1.207 0.176
C5 -0.777 2.516 0.078
N6 -1.715 2.591 -0.893
O7 -0.543 3.426 0.853
C8 -0.538 0.012 -0.558
O9 -0.920 0.062 -1.715
N10 -0.561 -1.141 0.196
C11 -0.916 -2.451 -0.172
C12 -1.342 -2.710 -1.582
O13 -0.851 -3.305 0.681
H14 3.850 -0.499 2.009
H15 3.293 1.216 2.422
H16 1.931 -0.782 0.542
H17 1.341 2.170 1.367
H18 -2.153 3.484 -1.026
H19 -1.731 1.900 -1.624
H20 -0.304 -1.063 1.168
H21 -2.224 -2.123 -1.825
H22 -0.565 -2.404 -2.279
H23 -1.546 -3.771 -1.672

Forces:
C1 2.417 -0.054 0.695
C2 -2.644 -0.169 -0.460
C3 4.867 0.305 2.204
C4 -4.588 2.915 -0.617
C5 0.191 2.635 3.390
N6 2.895 2.722 3.771
O7 -1.688 -5.367 -4.641
C8 4.078 10.718 2.725
O9 -2.853 -1.537 -7.299
N10 -1.123 -8.821 1.878
C11 -0.051 -10.292 -0.354
C12 -3.179 1.645 2.120
O13 -0.141 6.755 -3.126
H14 -1.256 0.889 -0.183
H15 0.294 0.099 0.498
H16 0.069 0.468 -0.169
H17 -0.517 -2.096 -1.065
H18 -0.310 -2.086 -0.904
H19 -0.434 0.148 -1.437
H20 0.763 1.259 3.122
H21 1.626 -1.397 0.341
H22 1.233 0.309 -0.683
H23 0.354 0.954 0.194

Work:
C1 0.029
C2 0.059
C3 0.158
C4 0.142
C5 0.127
N6 0.464
O7 0.317
C8 0.792
O9 0.503
N10 0.382
C11 0.764
C12 0.162
O13 0.326
H14 0.029
H15 0.037
H16 -0.001
H17 0.129
H18 0.124
H19 0.017
H20 0.096
H21 0.043
H22 0.002
H23 0.006

Sum of the work: 4.708 eV. Energy above the relaxed shape: 5.029 eV